Bond lengths and angles of NNc1cnsc1/C=N/O, calculated (gas phase, atoms numbered as in the SMILES, hydrogens last)

bond: length (Å)
N1-N2: 1.413
N2-C3: 1.379
C3:C4: 1.423
C4:N5: 1.318
N5:S6: 1.638
S6:C7: 1.718
C7-C8: 1.440
C8=N9: 1.284
N9-O10: 1.400
C7:C3: 1.385
N1-H11: 1.009
N1-H12: 1.013
N2-H13: 1.011
C4-H14: 1.078
C8-H15: 1.087
O10-H16: 0.960

angle: value (degrees)
N1-N2-C3: 115.3
N2-C3-C4: 125.1
N2-C3-C7: 124.8
C4-C3-C7: 110.0
C3-C4-N5: 116.3
C4-N5-S6: 110.0
N5-S6-C7: 95.4
S6-C7-C8: 122.9
S6-C7-C3: 108.3
C8-C7-C3: 128.8
C7-C8-N9: 120.3
C8-N9-O10: 110.0